# Tautomeric equilibria (calculated, gas phase, 298.15 K, ±3 kJ/mol)

tautomer A: tautomer B | ΔH (A to B) (kJ/mol) | ΔG (A to B) (kJ/mol) | B at equilibrium (%)
COC(=C(O)CC(C)(C)C)C(C)Oc1nc[nH]c1C: COC(C(=O)CC(C)(C)C)C(C)Oc1nc[nH]c1C | -21.6 | -26.3 | >99
COC(C(=O)CC(C)(C)C)C(C)Oc1[nH]cnc1C: COC(C(=O)CC(C)(C)C)C(C)Oc1nc[nH]c1C | -3.6 | -6.6 | 93
COC(C(O)=CC(C)(C)C)C(C)Oc1[nH]cnc1C: COC(C(=O)CC(C)(C)C)C(C)Oc1nc[nH]c1C | -43.7 | -46.4 | >99
COC(C(O)=CC(C)(C)C)C(C)Oc1nc[nH]c1C: COC(C(=O)CC(C)(C)C)C(C)Oc1nc[nH]c1C | -38.1 | -39.7 | >99
CS(=O)(=O)c1cccc(C(=O)OC=C(O)O)c1: CS(=O)(=O)c1cccc(C(=O)OCC(=O)O)c1 | -104.5 | -105.3 | >99